Enthalpies of isomers, calculated (isolated molecules, 298.15 K):

C9H19NSi (±0.9 kJ/mol):

isomer: ΔH relative to the lowest isomer listed (kJ/mol)
- C/N=C(/CC1CC1)[Si](C)(C)C: 1.9
- C/N=C(\CC1CC1)[Si](C)(C)C: 0.0

C14H15NO (±3 kJ/mol):

- C=CO[C@H](/C=C\C#CC)c1ccc(N)cc1: 259.8
- N#Cc1ccc(CO/C=C/C2CCC2)cc1: 172.4
- Nc1ccc([C@@H]2C=C[C@H]([C@H]3CO3)C=C2)cc1: 171.1
- COc1ccc(-c2ccc(C3CC3)[nH]2)cc1: 107.5
- CC(=O)N[C@@H]1C=C[C@@H](c2ccccc2)C=C1: 15.1
- NCOc1cccc(Cc2ccccc2)c1: 0.0

C11H9NO3S (±3 kJ/mol):

- CS(=O)(=O)c1cccc2ccc(C=O)nc12: 34.4
- COC(=O)c1nsc2c3c(ccc12)CCO3: 0.0

C5H8O3S (±1.7 kJ/mol):

- CS(=O)(=O)CC#CCO: 147.4
- CS(=O)(=O)/C=C/[C@H]1CO1: 141.1
- COC(=O)/C=C/[S@](C)=O: 44.7
- COCC(=O)C(=O)CS: 39.1
- CC(=O)/C=C/S(C)(=O)=O: 26.1
- C[S@](=O)/C=C\CC(=O)O: 0.0

C3H7NOS2 (±1.4 kJ/mol):

- C[S@](=O)[C@@H]1C[N@@]1S: 311.6
- C[S@](=O)CC(N)=S: 108.0
- NCSC(=O)CS: 64.0
- O=C(CS)NCS: 31.5
- NC(=O)CSCS: 21.5
- CSSCC(N)=O: 0.0

C13H26N2O2 (±1.1 kJ/mol):

- CC(C)N1C[C@H]([C@@H](O)[C@H]2CC[C@H]2CCO)CN1: 31.6
- CC(C)N1C[C@H]([C@@H](O)[C@@H]2CC[C@H]2CCO)CN1: 14.6
- CC(C)N1C[C@H]([C@H](O)[C@H]2CC[C@@H]2CCO)CN1: 8.4
- CC(C)N1C[C@H]([C@@H](O)[C@H]2CC[C@@H]2CCO)CN1: 0.0

C6H9F3O2 (±2 kJ/mol):

- COCC/C=C\OC(F)(F)F: 81.0
- COC/C=C(/C)OC(F)(F)F: 73.4
- COC/C=C(\O)CC(F)(F)F: 44.4
- C=C[C@](O)(CC(F)(F)F)OC: 42.0
- C/C(=C/CCO)OC(F)(F)F: 26.9
- OCC/C=C(\O)CC(F)(F)F: 0.0

C9H15NO (±0.9 kJ/mol):

- C=C[C@H]1CCC[C@H]1NC(C)=O: 2.6
- C=C[C@H]1CCC[C@@H]1NC(C)=O: 0.0